Conformers (calculated, gas phase, atoms numbered as in the SMILES, hydrogens last, from a machine-learned potential, ±0.004 eV)

O/N=C/COB(O)c1c[nH]c(C#C[C@H]2CCSC2)c1

conformer: shape, relative energy (eV)
1: H20-O1-N2-C3 179°; N2-C3-C4-O5 125°; C3-C4-O5-B6 178°; C4-O5-B6-O7 -2°; O5-B6-O7-H24 180°, 0.000
2: H20-O1-N2-C3 -179°; N2-C3-C4-O5 -127°; C3-C4-O5-B6 177°; C4-O5-B6-O7 -179°; O5-B6-O7-H24 0°, 0.069
3: H20-O1-N2-C3 -178°; N2-C3-C4-O5 -126°; C3-C4-O5-B6 178°; C4-O5-B6-O7 0°; O5-B6-O7-H24 -1°, 0.100
4: H20-O1-N2-C3 -179°; N2-C3-C4-O5 -127°; C3-C4-O5-B6 175°; C4-O5-B6-O7 0°; O5-B6-O7-H24 -1°, 0.102
5: H20-O1-N2-C3 -179°; N2-C3-C4-O5 -130°; C3-C4-O5-B6 137°; C4-O5-B6-O7 -171°; O5-B6-O7-H24 -172°, 0.181

O/N=C\COB(O)c1c[nH]c(C#C[C@H]2CCSC2)c1

1: H20-O1-N2-C3 -179°; N2-C3-C4-O5 180°; C3-C4-O5-B6 -168°; C4-O5-B6-O7 0°; O5-B6-O7-H24 180°, 0.000
2: H20-O1-N2-C3 180°; N2-C3-C4-O5 180°; C3-C4-O5-B6 174°; C4-O5-B6-O7 -1°; O5-B6-O7-H24 180°, 0.003
3: H20-O1-N2-C3 178°; N2-C3-C4-O5 -109°; C3-C4-O5-B6 79°; C4-O5-B6-O7 -3°; O5-B6-O7-H24 -6°; hydrogen bond O7-H···O1 1.93 Å, 0.006
4: H20-O1-N2-C3 180°; N2-C3-C4-O5 -180°; C3-C4-O5-B6 162°; C4-O5-B6-O7 -176°; O5-B6-O7-H24 -176°, 0.139
5: H20-O1-N2-C3 -179°; N2-C3-C4-O5 169°; C3-C4-O5-B6 -98°; C4-O5-B6-O7 -174°; O5-B6-O7-H24 -173°, 0.146